**Bond dissociation enthalpy by substituent, calculated (gas phase, 298.15 K, from a machine-learned potential, ±0.5 kcal/mol)**

{"substituent": "carbamoyl", "molecule": "CS(=O)(=O)CCCCC(N)=O", "product": "[CH2]CS(C)(=O)=O + [CH2]CC(N)=O", "bond_dissociation_enthalpy_kcal_per_mol": 90.1}
{"substituent": "methoxy", "molecule": "COCCCCS(C)(=O)=O", "product": "[CH2]COC + [CH2]CS(C)(=O)=O", "bond_dissociation_enthalpy_kcal_per_mol": 89.7}
{"substituent": "benzyl", "molecule": "CS(=O)(=O)CCCCCc1ccccc1", "product": "[CH2]CS(C)(=O)=O + [CH2]CCc1ccccc1", "bond_dissociation_enthalpy_kcal_per_mol": 88.9}
{"substituent": "carboxy", "molecule": "CS(=O)(=O)CCCCC(=O)O", "product": "[CH2]CS(C)(=O)=O + [CH2]CC(=O)O", "bond_dissociation_enthalpy_kcal_per_mol": 89.1}
{"substituent": "vinyl", "molecule": "C=CCCCCS(C)(=O)=O", "product": "[CH2]CC=C + [CH2]CS(C)(=O)=O", "bond_dissociation_enthalpy_kcal_per_mol": 89.0}
{"substituent": "cyclopropyl", "molecule": "CS(=O)(=O)CCCCC1CC1", "product": "[CH2]CS(C)(=O)=O + [CH2]CC1CC1", "bond_dissociation_enthalpy_kcal_per_mol": 88.6}
{"substituent": "methoxycarbonyl", "molecule": "COC(=O)CCCCS(C)(=O)=O", "product": "[CH2]CC(=O)OC + [CH2]CS(C)(=O)=O", "bond_dissociation_enthalpy_kcal_per_mol": 89.3}
{"substituent": "phenyl", "molecule": "CS(=O)(=O)CCCCc1ccccc1", "product": "[CH2]CS(C)(=O)=O + [CH2]Cc1ccccc1", "bond_dissociation_enthalpy_kcal_per_mol": 89.6}
{"substituent": "sulfooxy", "molecule": "CS(=O)(=O)CCCCOS(=O)(=O)O", "product": "[CH2]CS(C)(=O)=O + [CH2]COS(=O)(=O)O", "bond_dissociation_enthalpy_kcal_per_mol": 96.4}
{"substituent": "nitro", "molecule": "CS(=O)(=O)CCCC[N+](=O)[O-]", "product": "[CH2]CS(C)(=O)=O + [CH2]C[N+](=O)[O-]", "bond_dissociation_enthalpy_kcal_per_mol": 91.4}
{"substituent": "bromo", "molecule": "CS(=O)(=O)CCCCBr", "product": "[CH2]CS(C)(=O)=O + [CH2]CBr", "bond_dissociation_enthalpy_kcal_per_mol": 87.5}
{"substituent": "H", "molecule": "CCCCS(C)(=O)=O", "product": "[CH2]C + [CH2]CS(C)(=O)=O", "bond_dissociation_enthalpy_kcal_per_mol": 88.1}
{"substituent": "cyano", "molecule": "CS(=O)(=O)CCCCC#N", "product": "[CH2]CS(C)(=O)=O + [CH2]CC#N", "bond_dissociation_enthalpy_kcal_per_mol": 90.9}
{"substituent": "chloro", "molecule": "CS(=O)(=O)CCCCCl", "product": "[CH2]CS(C)(=O)=O + [CH2]CCl", "bond_dissociation_enthalpy_kcal_per_mol": 89.2}
{"substituent": "tert-butyl", "molecule": "CC(C)(C)CCCCS(C)(=O)=O", "product": "[CH2]CC(C)(C)C + [CH2]CS(C)(=O)=O", "bond_dissociation_enthalpy_kcal_per_mol": 87.9}
{"substituent": "methylthio", "molecule": "CSCCCCS(C)(=O)=O", "product": "[CH2]CSC + [CH2]CS(C)(=O)=O", "bond_dissociation_enthalpy_kcal_per_mol": 88.6}
{"substituent": "trifluoromethyl", "molecule": "CS(=O)(=O)CCCCC(F)(F)F", "product": "[CH2]CS(C)(=O)=O + [CH2]CC(F)(F)F", "bond_dissociation_enthalpy_kcal_per_mol": 89.2}
{"substituent": "fluoro", "molecule": "CS(=O)(=O)CCCCF", "product": "[CH2]CS(C)(=O)=O + [CH2]CF", "bond_dissociation_enthalpy_kcal_per_mol": 89.8}
{"substituent": "mercapto", "molecule": "CS(=O)(=O)CCCCS", "product": "[CH2]CS(C)(=O)=O + [CH2]CS", "bond_dissociation_enthalpy_kcal_per_mol": 87.5}
{"substituent": "peroxycarboxy", "molecule": "CS(=O)(=O)CCCCC(=O)OO", "product": "[CH2]CS(C)(=O)=O + [CH2]CC(=O)OO", "bond_dissociation_enthalpy_kcal_per_mol": 89.7}
{"substituent": "acetoxy", "molecule": "CC(=O)OCCCCS(C)(=O)=O", "product": "[CH2]COC(C)=O + [CH2]CS(C)(=O)=O", "bond_dissociation_enthalpy_kcal_per_mol": 90.4}
{"substituent": "acetamido", "molecule": "CC(=O)NCCCCS(C)(=O)=O", "product": "[CH2]CNC(C)=O + [CH2]CS(C)(=O)=O", "bond_dissociation_enthalpy_kcal_per_mol": 91.2}
{"substituent": "isopropyl", "molecule": "CC(C)CCCCS(C)(=O)=O", "product": "[CH2]CC(C)C + [CH2]CS(C)(=O)=O", "bond_dissociation_enthalpy_kcal_per_mol": 88.3}
{"substituent": "nitrooxy", "molecule": "CS(=O)(=O)CCCCO[N+](=O)[O-]", "product": "[CH2]CS(C)(=O)=O + [CH2]CO[N+](=O)[O-]", "bond_dissociation_enthalpy_kcal_per_mol": 89.9}
{"substituent": "amino", "molecule": "CS(=O)(=O)CCCCN", "product": "[CH2]CS(C)(=O)=O + [CH2]CN", "bond_dissociation_enthalpy_kcal_per_mol": 89.2}
{"substituent": "ethynyl", "molecule": "C#CCCCCS(C)(=O)=O", "product": "C#CC[CH2] + [CH2]CS(C)(=O)=O", "bond_dissociation_enthalpy_kcal_per_mol": 90.1}
{"substituent": "dimethylamino", "molecule": "CN(C)CCCCS(C)(=O)=O", "product": "[CH2]CN(C)C + [CH2]CS(C)(=O)=O", "bond_dissociation_enthalpy_kcal_per_mol": 89.2}
{"substituent": "methylsulfonyloxy", "molecule": "CS(=O)(=O)CCCCOS(C)(=O)=O", "product": "[CH2]CS(C)(=O)=O + [CH2]COS(C)(=O)=O", "bond_dissociation_enthalpy_kcal_per_mol": 91.7}
{"substituent": "methylsulfonyl", "molecule": "CS(=O)(=O)CCCCS(C)(=O)=O", "product": "[CH2]CS(C)(=O)=O + [CH2]CS(C)(=O)=O", "bond_dissociation_enthalpy_kcal_per_mol": 90.2}
{"substituent": "hydroxymethyl", "molecule": "CS(=O)(=O)CCCCCO", "product": "[CH2]CS(C)(=O)=O + [CH2]CCO", "bond_dissociation_enthalpy_kcal_per_mol": 89.1}
{"substituent": "formyl", "molecule": "CS(=O)(=O)CCCCC=O", "product": "[CH2]CS(C)(=O)=O + [CH2]CC=O", "bond_dissociation_enthalpy_kcal_per_mol": 89.0}
{"substituent": "methyl", "molecule": "CCCCCS(C)(=O)=O", "product": "[CH2]CC + [CH2]CS(C)(=O)=O", "bond_dissociation_enthalpy_kcal_per_mol": 88.5}
{"substituent": "acetyl", "molecule": "CC(=O)CCCCS(C)(=O)=O", "product": "[CH2]CC(C)=O + [CH2]CS(C)(=O)=O", "bond_dissociation_enthalpy_kcal_per_mol": 90.2}
{"substituent": "hydroxy", "molecule": "CS(=O)(=O)CCCCO", "product": "[CH2]CS(C)(=O)=O + [CH2]CO", "bond_dissociation_enthalpy_kcal_per_mol": 91.0}
{"substituent": "ethyl", "molecule": "CCCCCCS(C)(=O)=O", "product": "[CH2]CCC + [CH2]CS(C)(=O)=O", "bond_dissociation_enthalpy_kcal_per_mol": 88.4}
{"substituent": "aminomethyl", "molecule": "CS(=O)(=O)CCCCCN", "product": "[CH2]CS(C)(=O)=O + [CH2]CCN", "bond_dissociation_enthalpy_kcal_per_mol": 88.5}

{"substituent": "carboxymethyl", "molecule": "CS(=O)(=O)CC(=O)C(=O)CCC(=O)O", "product": "CS(=O)(=O)CC(=O)[C]=O + [CH2]CC(=O)O", "bond_dissociation_enthalpy_kcal_per_mol": 85.2}
{"substituent": "isopropenyl", "molecule": "C=C(C)CC(=O)C(=O)CS(C)(=O)=O", "product": "[CH2]C(=C)C + CS(=O)(=O)CC(=O)[C]=O", "bond_dissociation_enthalpy_kcal_per_mol": 71.1}
{"substituent": "methylsulfonyl", "molecule": "CS(=O)(=O)CC(=O)C(=O)CS(C)(=O)=O", "product": "[CH2]S(C)(=O)=O + CS(=O)(=O)CC(=O)[C]=O", "bond_dissociation_enthalpy_kcal_per_mol": 87.0}
{"substituent": "trifluoromethoxy", "molecule": "CS(=O)(=O)CC(=O)C(=O)COC(F)(F)F", "product": "CS(=O)(=O)CC(=O)[C]=O + [CH2]OC(F)(F)F", "bond_dissociation_enthalpy_kcal_per_mol": 79.5}
{"substituent": "allyl", "molecule": "C=CCCC(=O)C(=O)CS(C)(=O)=O", "product": "[CH2]CC=C + CS(=O)(=O)CC(=O)[C]=O", "bond_dissociation_enthalpy_kcal_per_mol": 84.9}
{"substituent": "H", "molecule": "CC(=O)C(=O)CS(C)(=O)=O", "product": "[CH3] + CS(=O)(=O)CC(=O)[C]=O", "bond_dissociation_enthalpy_kcal_per_mol": 85.2}
{"substituent": "tert-butyl", "molecule": "CC(C)(C)CC(=O)C(=O)CS(C)(=O)=O", "product": "[CH2]C(C)(C)C + CS(=O)(=O)CC(=O)[C]=O", "bond_dissociation_enthalpy_kcal_per_mol": 84.9}
{"substituent": "acetamido", "molecule": "CC(=O)NCC(=O)C(=O)CS(C)(=O)=O", "product": "[CH2]NC(C)=O + CS(=O)(=O)CC(=O)[C]=O", "bond_dissociation_enthalpy_kcal_per_mol": 78.3}
{"substituent": "cyclobutyl", "molecule": "CS(=O)(=O)CC(=O)C(=O)CC1CCC1", "product": "CS(=O)(=O)CC(=O)[C]=O + [CH2]C1CCC1", "bond_dissociation_enthalpy_kcal_per_mol": 84.4}

{"substituent": "H", "molecule": "CC[Si](C)(C)C", "product": "[CH3] + [CH2][Si](C)(C)C", "bond_dissociation_enthalpy_kcal_per_mol": 86.2}
{"substituent": "4-methoxyphenyl", "molecule": "COc1ccc(CC[Si](C)(C)C)cc1", "product": "[CH2]c1ccc(OC)cc1 + [CH2][Si](C)(C)C", "bond_dissociation_enthalpy_kcal_per_mol": 74.4}
{"substituent": "phenyl", "molecule": "C[Si](C)(C)CCc1ccccc1", "product": "[CH2][Si](C)(C)C + [CH2]c1ccccc1", "bond_dissociation_enthalpy_kcal_per_mol": 74.7}
{"substituent": "cyano", "molecule": "C[Si](C)(C)CCC#N", "product": "[CH2][Si](C)(C)C + [CH2]C#N", "bond_dissociation_enthalpy_kcal_per_mol": 80.5}
{"substituent": "hydroxy", "molecule": "C[Si](C)(C)CCO", "product": "[CH2][Si](C)(C)C + [CH2]O", "bond_dissociation_enthalpy_kcal_per_mol": 83.8}
{"substituent": "trifluoromethoxy", "molecule": "C[Si](C)(C)CCOC(F)(F)F", "product": "[CH2][Si](C)(C)C + [CH2]OC(F)(F)F", "bond_dissociation_enthalpy_kcal_per_mol": 89.3}
{"substituent": "fluoro", "molecule": "C[Si](C)(C)CCF", "product": "[CH2][Si](C)(C)C + [CH2]F", "bond_dissociation_enthalpy_kcal_per_mol": 89.9}
{"substituent": "trimethylsilyl", "molecule": "C[Si](C)(C)CC[Si](C)(C)C", "product": "[CH2][Si](C)(C)C + [CH2][Si](C)(C)C", "bond_dissociation_enthalpy_kcal_per_mol": 83.4}
{"substituent": "aminomethyl", "molecule": "C[Si](C)(C)CCCN", "product": "[CH2][Si](C)(C)C + [CH2]CN", "bond_dissociation_enthalpy_kcal_per_mol": 86.6}
{"substituent": "methylsulfinyl", "molecule": "CS(=O)CC[Si](C)(C)C", "product": "[CH2]S(C)=O + [CH2][Si](C)(C)C", "bond_dissociation_enthalpy_kcal_per_mol": 87.9}